## Calculated electron affinities of radicals (isolated molecules, 298.15 K, machine-learned potential, ±0.02 eV)

| radical | anion | electron affinity (eV) |
| --- | --- | --- |
| CCC1CCCCC1C[NH] | CCC1CCCCC1C[NH-] | 0.844 |
| CC1CCCCC1[NH] | CC1CCCCC1[NH-] | 0.868 |
| CCC1CCCC[C]1C#N | CCC1CCCC[C-]1C#N | 1.318 |
| CCC1CCCC[C]1C(=O)OC | CCC1CCCC[C-]1C(=O)OC | 1.498 |
| CCC1CCCC[C]1C=O | CCC1CCCC[C-]1C=O | 1.631 |
| CC1CCCC[C]1S(C)(=O)=O | CC1CCCC[C-]1S(C)(=O)=O | 1.813 |
| CCC1CCCCC1C[O] | CCC1CCCCC1C[O-] | 1.964 |
| CC1CCCCC1[O] | CC1CCCCC1[O-] | 2.002 |
| [CH2]S(=O)(=O)C1CCCCC1C | [CH2-]S(=O)(=O)C1CCCCC1C | 2.282 |